Calculated positions (Å), displacements from the relaxed shape (Å), forces (kcal/mol/Å, ±0.2) and work on the way back, half of force times distance (kcal/mol), distorted molecules. Atoms in the order of the SMILES, hydrogens last

COC(=O)/N=C/C=C\C(F)F

atom x y z dx dy dz Fx Fy Fz work
C1 -2.810 2.160 -2.018 0.000 0.000 0.000 -0.4 0.6 -0.2 0.0
O2 -2.351 1.634 -0.767 0.000 0.000 0.000 0.8 -0.9 1.6 0.0
C3 -1.473 0.644 -0.885 0.000 0.000 0.000 1.9 0.0 -4.9 0.0
O4 -1.088 0.184 -1.930 0.000 0.000 0.000 -1.6 0.1 1.5 0.0
N5 -1.097 0.205 0.410 0.000 0.000 0.000 4.7 -7.2 21.4 0.0
C6 0.075 -0.304 0.465 0.000 0.000 0.000 9.4 25.2 -114.5 0.0
C7 0.775 -0.845 1.487 0.208 -0.023 -0.246 -279.7 71.1 167.8 50.5
C8 1.776 -1.358 1.935 0.000 0.000 0.000 202.7 -84.3 8.9 0.0
C9 2.839 -1.530 0.906 0.000 0.000 0.000 26.6 -12.5 8.5 0.0
F10 3.934 -0.811 1.272 0.000 0.000 0.000 3.8 1.7 -1.8 0.0
F11 3.220 -2.835 0.875 0.000 0.000 0.000 2.4 -3.0 -3.0 0.0
H12 -3.472 2.979 -1.760 0.000 0.000 0.000 0.4 -0.6 0.0 0.0
H13 -3.344 1.393 -2.573 0.000 0.000 0.000 0.2 -0.1 0.2 0.0
H14 -1.971 2.513 -2.611 0.000 0.000 0.000 0.0 0.0 0.2 0.0
H15 0.699 -0.352 -0.427 0.000 0.000 0.000 -10.1 9.5 -20.8 0.0
H16 -0.129 -0.744 2.558 0.000 0.000 0.000 51.2 -4.6 -65.2 0.0
H17 2.057 -1.715 2.917 0.000 0.000 0.000 -10.9 4.4 0.4 0.0
H18 2.568 -1.238 -0.105 0.000 0.000 0.000 -1.4 0.5 0.2 0.0

Sum of the work: 50.5 kcal/mol. Energy above the relaxed shape: 61.2 kcal/mol

O=CC(=O)CCCO

atom x y z dx dy dz Fx Fy Fz work
O1 1.468 2.087 -0.532 0.000 0.000 0.000 -0.4 1.4 1.3 0.0
C2 1.115 1.789 0.581 0.000 0.000 0.000 0.6 0.3 -2.1 0.0
C3 0.988 0.350 1.062 0.000 0.000 0.000 1.8 2.6 -4.6 0.0
O4 0.895 0.163 2.254 0.000 0.000 0.000 -0.1 -1.5 -0.7 0.0
C5 1.012 -0.756 0.041 0.000 0.000 0.000 27.5 25.0 -66.8 0.0
C6 -0.387 -1.340 -0.176 0.000 0.000 0.000 2.1 2.3 -4.4 0.0
C7 -1.323 -0.363 -0.850 0.000 0.000 0.000 -0.9 -0.2 0.3 0.0
O8 -1.478 0.754 0.021 0.000 0.000 0.000 -0.2 0.4 -0.1 0.0
H9 0.896 2.533 1.362 0.000 0.000 0.000 -0.2 0.1 0.3 0.0
H10 1.496 -0.301 -1.085 0.081 0.076 -0.188 -33.4 -31.2 79.4 10.0
H11 1.673 -1.531 0.427 0.000 0.000 0.000 1.8 1.1 -3.4 0.0
H12 -0.310 -2.232 -0.797 0.000 0.000 0.000 0.1 -0.2 -0.1 0.0
H13 -0.808 -1.640 0.785 0.000 0.000 0.000 0.6 0.5 0.5 0.0
H14 -2.290 -0.836 -1.035 0.000 0.000 0.000 -0.2 -0.1 0.1 0.0
H15 -0.902 -0.043 -1.807 0.000 0.000 0.000 0.4 -0.3 0.1 0.0
H16 -1.965 1.439 -0.440 0.000 0.000 0.000 0.4 -0.4 0.3 0.0

Sum of the work: 10.0 kcal/mol. Energy above the relaxed shape: 12.2 kcal/mol